# Bond strengths, calculated (isolated molecules, 298.15 K, ±2 kJ/mol)

## CCCC(=O)CNC(C)=O

bond  radicals formed              bond dissociation enthalpy (kJ/mol)
N-H   CCCC(=O)C[N]C(C)=O + [H]     458
C-H   [CH2]CCC(=O)CNC(C)=O + [H]   425
C-H   [CH2]C(=O)NCC(=O)CCC + [H]   415
C-H   C[CH]CC(=O)CNC(C)=O + [H]    413
C-N   CCCC(=O)C[NH] + C[C]=O       408
C-H   CC[CH]C(=O)CNC(C)=O + [H]    384
C-N   [CH2]C(=O)CCC + CC([NH])=O   383
C-C   [CH3] + [CH2]CC(=O)CNC(C)=O  376
C-C   CCCC(=O)CN[C]=O + [CH3]      373
C-C   [CH2]CC + CC(=O)NC[C]=O      363
C-C   [CH2]C + [CH2]C(=O)CNC(C)=O  349
C-H   CCCC(=O)[CH]NC(C)=O + [H]    341
C-C   CCC[C]=O + [CH2]NC(C)=O      330

## C#Cc1cc(NC(C)=O)cc(C(C)(C)C)c1

bond  radicals formed                           bond dissociation enthalpy (kJ/mol)
C-C   [C]#C + CC(=O)Nc1c[c]cc(C(C)(C)C)c1       585
C-H   [C]#Cc1cc(NC(C)=O)cc(C(C)(C)C)c1 + [H]    544
C-H   C#Cc1[c]c(NC(C)=O)cc(C(C)(C)C)c1 + [H]    479
C-H   C#Cc1[c]c(C(C)(C)C)cc(NC(C)=O)c1 + [H]    474
C-H   C#Cc1cc(NC(C)=O)[c]c(C(C)(C)C)c1 + [H]    468
C-N   C#Cc1c[c]cc(C(C)(C)C)c1 + CC([NH])=O      460
C-H   C#Cc1cc(NC(C)=O)cc(C([CH2])(C)C)c1 + [H]  429
C-C   C#Cc1c[c]cc(NC(C)=O)c1 + C[C](C)C         415
C-H   C#Cc1cc(NC([CH2])=O)cc(C(C)(C)C)c1 + [H]  409
N-H   C#Cc1cc([N]C(C)=O)cc(C(C)(C)C)c1 + [H]    405
C-C   C#Cc1cc(N[C]=O)cc(C(C)(C)C)c1 + [CH3]     368
C-N   C#Cc1cc([NH])cc(C(C)(C)C)c1 + C[C]=O      350
C-C   C#Cc1cc(NC(C)=O)cc([C](C)C)c1 + [CH3]     319

## O=Cc1ccc(S)nn1

bond  radicals formed         bond dissociation enthalpy (kJ/mol)
C-H   O=Cc1[c]cc(S)nn1 + [H]  477
C-H   O=Cc1c[c]c(S)nn1 + [H]  469
C-C   [CH]=O + Sc1cc[c]nn1    400
C-H   O=[C]c1ccc(S)nn1 + [H]  393
S-H   O=Cc1ccc([S])nn1 + [H]  370
C-S   O=Cc1cc[c]nn1 + [SH]    364